# Vibrations (calculated, isolated molecules, harmonic)

## C[P@](CC(N)=O)[C@H]1C[C@@H]1N[C@@H](O)Oc1nc(B(O)O)n(C#N)n1, C10H16BN6O5P

Frequencies (harmonic, cm-1): 22, 35, 50, 65, 68, 77, 85, 89, 97, 112, 115, 135, 158, 169, 182, 196, 205, 210, 236, 264, 276, 290, 317, 330, 342, 364, 384, 400, 422, 427, 456, 468, 494, 535, 548, 568, 589, 607, 624, 632, 658, 666, 687, 708, 714, 727, 751, 771, 788, 813, 823, 866, 871, 883, 896, 906, 927, 956, 998, 1021, 1043, 1048, 1066, 1069, 1082, 1106, 1117, 1126, 1174, 1207, 1214, 1215, 1240, 1252, 1280, 1306, 1324, 1334, 1349, 1365, 1381, 1392, 1429, 1461, 1469, 1474, 1482, 1492, 1499, 1555, 1565, 1597, 1633, 1725, 2300, 3040, 3062, 3068, 3121, 3122, 3133, 3156, 3157, 3196, 3226, 3580, 3581, 3737, 3835, 3838, 3874
Zero-point energy: 773 kJ/mol
Entropy at 298.15 K (vibrations below 60 cm^-1 counted as 60): 684.3 J/(mol K)
Rotational constants (GHz): 0.317, 0.223, 0.182

## C[P@](CC(N)=O)[C@H]1CCC[C@](C(=O)C(N)=O)([Si](C)(C)C)C1, C14H27N2O3PSi

Frequencies (harmonic, cm-1): 38, 54, 65, 81, 89, 90, 98, 121, 126, 142, 156, 158, 164, 173, 175, 179, 184, 193, 195, 208, 219, 227, 241, 251, 255, 273, 285, 328, 353, 360, 377, 408, 422, 439, 460, 482, 512, 516, 560, 602, 628, 645, 654, 679, 685, 697, 703, 708, 715, 722, 764, 770, 771, 785, 795, 846, 860, 864, 868, 876, 879, 891, 899, 924, 927, 944, 947, 1012, 1069, 1076, 1104, 1117, 1125, 1150, 1152, 1170, 1192, 1222, 1236, 1256, 1286, 1289, 1298, 1301, 1322, 1326, 1337, 1353, 1369, 1378, 1390, 1398, 1407, 1450, 1452, 1456, 1462, 1466, 1469, 1473, 1474, 1477, 1487, 1494, 1505, 1517, 1637, 1642, 1703, 1739, 1753, 3002, 3027, 3028, 3029, 3030, 3034, 3036, 3041, 3047, 3048, 3079, 3092, 3096, 3105, 3108, 3109, 3110, 3117, 3118, 3120, 3124, 3127, 3128, 3509, 3568, 3694, 3697
Zero-point energy: 1058 kJ/mol
Entropy at 298.15 K (vibrations below 60 cm^-1 counted as 60): 704.3 J/(mol K)
Rotational constants (GHz): 0.378, 0.215, 0.191

## C[P@](CC(N)=O)[C@H]1CCC[C@@](C(=O)C(N)=O)([Si](C)(C)C)C1, C14H27N2O3PSi

Frequencies (harmonic, cm-1): 21, 28, 57, 61, 69, 86, 90, 116, 129, 133, 142, 151, 155, 158, 169, 187, 201, 208, 217, 222, 236, 239, 241, 252, 267, 280, 304, 331, 341, 352, 355, 362, 413, 439, 449, 486, 492, 532, 572, 580, 625, 634, 655, 667, 689, 692, 704, 706, 724, 752, 766, 781, 791, 801, 815, 850, 859, 867, 868, 871, 874, 883, 903, 914, 926, 935, 953, 1019, 1062, 1072, 1081, 1102, 1119, 1123, 1162, 1170, 1192, 1200, 1231, 1261, 1282, 1285, 1291, 1306, 1318, 1324, 1340, 1368, 1378, 1380, 1386, 1391, 1426, 1453, 1461, 1465, 1466, 1468, 1472, 1474, 1475, 1483, 1486, 1486, 1497, 1505, 1634, 1648, 1720, 1734, 1744, 2996, 3007, 3017, 3022, 3025, 3028, 3032, 3041, 3046, 3051, 3061, 3074, 3087, 3095, 3097, 3100, 3105, 3115, 3117, 3122, 3122, 3135, 3146, 3501, 3598, 3670, 3733
Zero-point energy: 1057 kJ/mol
Entropy at 298.15 K (vibrations below 60 cm^-1 counted as 60): 711.1 J/(mol K)
Rotational constants (GHz): 0.400, 0.190, 0.172